Calculated bond dissociation enthalpy by substituent (gas phase, 298.15 K, ±2 kJ/mol):

substituent: molecule, product, bond dissociation enthalpy (kJ/mol)
carbamoyl: NC(=O)c1cccc(OCS)c1, NC(=O)c1cc[c]c(OCS)c1 + [H], 482
hydroxy: Oc1cccc(OCS)c1, Oc1cc[c]c(OCS)c1 + [H], 472
phenyl: SCOc1cccc(-c2ccccc2)c1, SCOc1[c]ccc(-c2ccccc2)c1 + [H], 470
amino: Nc1cccc(OCS)c1, Nc1cc[c]c(OCS)c1 + [H], 471
acetamido: CC(=O)Nc1cccc(OCS)c1, CC(=O)Nc1cc[c]c(OCS)c1 + [H], 478
acetoxy: CC(=O)Oc1cccc(OCS)c1, CC(=O)Oc1cc[c]c(OCS)c1 + [H], 479
H: SCOc1ccccc1, SCOc1[c]cccc1 + [H], 468
acetyl: CC(=O)c1cccc(OCS)c1, CC(=O)c1cc[c]c(OCS)c1 + [H], 472
ethynyl: C#Cc1cccc(OCS)c1, C#Cc1cc[c]c(OCS)c1 + [H], 470
methylsulfonyl: CS(=O)(=O)c1cccc(OCS)c1, CS(=O)(=O)c1cc[c]c(OCS)c1 + [H], 474
cyano: N#Cc1cccc(OCS)c1, N#Cc1cc[c]c(OCS)c1 + [H], 471
trifluoromethyl: FC(F)(F)c1cccc(OCS)c1, FC(F)(F)c1cc[c]c(OCS)c1 + [H], 471